Computed proton affinities (gas phase, 298.15 K, ±1.9 kJ/mol)

CSCC#CCBr

ion formed	atom	proton affinity (kJ/mol)
C[SH+]CC#CCBr	S	834

C=C(COC)C1CO1

ion formed	atom	proton affinity (kJ/mol)
C=C(C[OH+]C)C1CO1	O	876
C=C(COC)C1C[OH+]1	O	876

CC(=O)Oc1cnccc1C(N)=O

ion formed	atom	proton affinity (kJ/mol)
CC(=O)Oc1c[nH+]ccc1C(N)=O	N	923
CC(=O)Oc1cnccc1C(N)=[OH+]	O	892

NC(F)c1ncsn1

ion formed	atom	proton affinity (kJ/mol)
NC(F)c1nsc[nH+]1	N	868
[NH3+]C(F)c1ncsn1	N	861
NC(F)c1ncs[nH+]1	N	846

CCC=CCC#N

ion formed	atom	proton affinity (kJ/mol)
CCC=CCC#[NH+]	N	802

NCC1CCCOC1

ion formed	atom	proton affinity (kJ/mol)
[NH3+]CC1CCCOC1	N	947
NCC1CCC[OH+]C1	O	844